**Conformers (computed, isolated molecules, atoms numbered as in the SMILES, hydrogens last, from a machine-learned potential, ±0.1 kcal/mol)**

**CC(C)(C)C/C=C/N**

| conformer | shape | ΔE (kcal/mol) |
| --- | --- | --- |
| 1 | C1-C2-C5-C6 58°; C2-C5-C6-C7 110°; C6-C7-N8-H22 -146° | 0.00 |
| 2 | C1-C2-C5-C6 64°; C2-C5-C6-C7 -3°; C6-C7-N8-H22 -144° | 4.45 |

**CC(C)(C)C/C=C\N**

| conformer | shape | ΔE (kcal/mol) |
| --- | --- | --- |
| 1 | C1-C2-C5-C6 -57°; C2-C5-C6-C7 -99°; C6-C7-N8-H22 -18° | 0.00 |
| 2 | C1-C2-C5-C6 -176°; C2-C5-C6-C7 -100°; C6-C7-N8-H22 26° | 0.09 |
| 3 | C1-C2-C5-C6 -62°; C2-C5-C6-C7 -6°; C6-C7-N8-H22 26° | 7.79 |

**CC(C)(C)C/C=C/O**

| conformer | shape | ΔE (kcal/mol) |
| --- | --- | --- |
| 1 | C1-C2-C5-C6 -179°; C2-C5-C6-C7 -115°; C6-C7-O8-H22 0° | 0.00 |
| 2 | C1-C2-C5-C6 -62°; C2-C5-C6-C7 115°; C6-C7-O8-H22 180° | 1.14 |
| 3 | C1-C2-C5-C6 -62°; C2-C5-C6-C7 0°; C6-C7-O8-H22 0° | 4.23 |
| 4 | C1-C2-C5-C6 -62°; C2-C5-C6-C7 0°; C6-C7-O8-H22 -179° | 5.50 |

**CC(C)(C)C/C=C\O**

| conformer | shape | ΔE (kcal/mol) |
| --- | --- | --- |
| 1 | C1-C2-C5-C6 -176°; C2-C5-C6-C7 -98°; C6-C7-O8-H22 3° | 0.00 |
| 2 | C1-C2-C5-C6 -178°; C2-C5-C6-C7 -104°; C6-C7-O8-H22 -175° | 1.00 |
| 3 | C1-C2-C5-C6 180°; C2-C5-C6-C7 1°; C6-C7-O8-H22 -180° | 6.55 |
| 4 | C1-C2-C5-C6 -64°; C2-C5-C6-C7 1°; C6-C7-O8-H22 0° | 7.03 |

**CC(C)(C)C/C=C/S(C)(=O)=O**

| conformer | shape | ΔE (kcal/mol) |
| --- | --- | --- |
| 1 | C1-C2-C5-C6 62°; C2-C5-C6-C7 -113°; C6-C7-S8-C9 114° | 0.00 |
| 2 | C1-C2-C5-C6 -59°; C2-C5-C6-C7 -117°; C6-C7-S8-C9 -113° | 0.16 |
| 3 | C1-C2-C5-C6 178°; C2-C5-C6-C7 -119°; C6-C7-S8-C9 -113° | 0.19 |

**CC(C)(C)C/C=C\S(C)(=O)=O**

| conformer | shape | ΔE (kcal/mol) |
| --- | --- | --- |
| 1 | C1-C2-C5-C6 62°; C2-C5-C6-C7 118°; C6-C7-S8-C9 80° | 0.00 |
| 2 | C1-C2-C5-C6 -178°; C2-C5-C6-C7 -109°; C6-C7-S8-C9 -108° | 0.10 |
| 3 | C1-C2-C5-C6 59°; C2-C5-C6-C7 109°; C6-C7-S8-C9 -112° | 0.22 |
| 4 | C1-C2-C5-C6 -180°; C2-C5-C6-C7 121°; C6-C7-S8-C9 -178° | 1.35 |